Vibrations (computed, isolated molecules, harmonic):

O[C@@H]1CSc2c(CC(F)(F)F)cccc21, C10H9F3OS

Vibrational wavenumbers, cm⁻¹: 37, 52, 61, 102, 116, 173, 203, 251, 294, 312, 332, 374, 388, 439, 478, 515, 532, 538, 542, 582, 631, 651, 711, 736, 755, 807, 820, 857, 866, 919, 935, 974, 988, 1019, 1057, 1063, 1122, 1127, 1165, 1179, 1189, 1219, 1251, 1275, 1290, 1293, 1308, 1316, 1351, 1395, 1425, 1464, 1471, 1481, 1510, 1631, 1638, 3070, 3074, 3098, 3129, 3149, 3182, 3188, 3208, 3798
Zero-point energy: 461 kJ/mol
Entropy at 298.15 K (vibrations below 60 cm^-1 counted as 60): 480.5 J/(mol K)
Rotational constants (GHz): 0.992, 0.372, 0.298

NCCC(=O)OC(=O)CC(N)=O, C6H10N2O4

Vibrational wavenumbers, cm⁻¹: 19, 36, 38, 62, 80, 112, 156, 233, 244, 288, 299, 379, 385, 422, 467, 485, 538, 567, 597, 652, 714, 751, 835, 868, 902, 907, 919, 964, 974, 1074, 1093, 1126, 1130, 1160, 1204, 1226, 1240, 1356, 1364, 1394, 1402, 1436, 1438, 1450, 1511, 1623, 1663, 1768, 1799, 1871, 3012, 3054, 3058, 3095, 3107, 3140, 3515, 3569, 3600, 3718
Zero-point energy: 455 kJ/mol
Entropy at 298.15 K (vibrations below 60 cm^-1 counted as 60): 480.8 J/(mol K)
Rotational constants (GHz): 3.227, 0.343, 0.328